# Computed conformers (gas phase, atoms numbered as in the SMILES, hydrogens last, machine-learned potential, ±0.1 kcal/mol)

## C1CS[C@H]2CSCC[C@H]2C1

conformer	shape	energy above the lowest (kcal/mol)
1	C5 on C4 equatorial; C8 on C9 axial; S3 on C4 axial; C10 on C9 equatorial	0.00
2	differs in other angles	3.85
3	differs in other angles	4.42
4	differs in other angles	6.08
5	differs in other angles	6.42

## C1CS[C@H]2CSCC[C@@H]2C1

conformer	shape	energy above the lowest (kcal/mol)
1	differs in other angles	0.00
2	differs in other angles	1.02
3	differs in other angles	4.55